Effects of one substituent, calculated (gas phase, 298.15 K, ±0.5 kcal/mol):

**Bond dissociation enthalpy**

| substituent | molecule | product | bond dissociation enthalpy (kcal/mol) |
| --- | --- | --- | --- |
| aminomethyl | NCc1ccc(CO)cc1 | NCc1[c]cc(CO)cc1 + [H] | 112.3 |
| benzyl | OCc1ccc(Cc2ccccc2)cc1 | OCc1c[c]c(Cc2ccccc2)cc1 + [H] | 112.6 |
| acetamido | CC(=O)Nc1ccc(CO)cc1 | CC(=O)Nc1[c]cc(CO)cc1 + [H] | 112.7 |
| trifluoromethyl | OCc1ccc(C(F)(F)F)cc1 | OCc1c[c]c(C(F)(F)F)cc1 + [H] | 113.5 |
| acetoxy | CC(=O)Oc1ccc(CO)cc1 | CC(=O)Oc1[c]cc(CO)cc1 + [H] | 113.8 |
| carboxy | O=C(O)c1ccc(CO)cc1 | O=C(O)c1[c]cc(CO)cc1 + [H] | 114.1 |
| cyano | N#Cc1ccc(CO)cc1 | N#Cc1[c]cc(CO)cc1 + [H] | 114.1 |
| nitro | O=[N+]([O-])c1ccc(CO)cc1 | O=[N+]([O-])c1[c]cc(CO)cc1 + [H] | 115.4 |

| substituent | molecule | product | bond dissociation enthalpy (kcal/mol) |
| --- | --- | --- | --- |
| aminomethyl | NCC(N)C(=O)OCF | NCC(N)[C]=O + [O]CF | 93.4 |
| methoxycarbonyl | COC(=O)C(N)C(=O)OCF | COC(=O)C(N)[C]=O + [O]CF | 93.4 |
| dimethylamino | CN(C)C(N)C(=O)OCF | CN(C)C(N)[C]=O + [O]CF | 94.0 |
| H | NCC(=O)OCF | NC[C]=O + [O]CF | 94.1 |
| phenyl | NC(C(=O)OCF)c1ccccc1 | NC([C]=O)c1ccccc1 + [O]CF | 94.4 |
| acetamido | CC(=O)NC(N)C(=O)OCF | CC(=O)NC(N)[C]=O + [O]CF | 95.3 |
| methylsulfonyl | CS(=O)(=O)C(N)C(=O)OCF | CS(=O)(=O)C(N)[C]=O + [O]CF | 95.3 |
| hydroxy | NC(O)C(=O)OCF | NC(O)[C]=O + [O]CF | 95.4 |

**Deprotonation enthalpy**

| substituent | molecule | product | deprotonation enthalpy (kcal/mol) |
| --- | --- | --- | --- |
| formyl | CP(C)COC(=O)CC=O | CP(C)COC(=O)[CH-]C=O | 335.9 |
| methylsulfinyl | CP(C)COC(=O)CS(C)=O | CP(C)COC(=O)[CH-]S(C)=O | 346.4 |
| methoxymethyl | COCCC(=O)OCP(C)C | COC[CH-]C(=O)OCP(C)C | 359.3 |
| dimethylamino | CN(C)CC(=O)OCP(C)C | CN(C)[CH-]C(=O)OCP(C)C | 363.9 |
| fluoro | CP(C)COC(=O)CF | CP(C)COC(=O)[CH-]F | 364.2 |
| H | CC(=O)OCP(C)C | [CH2-]C(=O)OCP(C)C | 366.6 |